Vibrations, calculated (isolated molecules, harmonic)

**COCCN(C=O)Cc1ccccc1, C11H15NO2**

Frequencies (harmonic, cm-1): 28, 39, 51, 70, 99, 116, 196, 226, 236, 252, 273, 324, 372, 394, 410, 432, 484, 543, 610, 627, 665, 711, 748, 826, 853, 864, 869, 932, 980, 991, 1001, 1008, 1018, 1025, 1047, 1050, 1103, 1105, 1172, 1173, 1188, 1201, 1211, 1222, 1232, 1257, 1298, 1312, 1341, 1362, 1385, 1407, 1422, 1433, 1467, 1474, 1482, 1484, 1490, 1501, 1510, 1526, 1533, 1633, 1653, 1740, 2984, 2997, 3011, 3038, 3045, 3048, 3057, 3102, 3109, 3142, 3166, 3181, 3191, 3200, 3207
Zero-point energy: 647.0 kJ/mol
Entropy at 298.15 K (vibrations below 60 cm^-1 counted as 60): 489.6 J/(mol K)
Rotational constants (GHz): 0.883, 0.572, 0.471

**C[S@@](=O)/C(=C/[S@](C)=O)C1CC1, C7H12O2S2**

Frequencies (harmonic, cm-1): 28, 51, 90, 110, 145, 165, 178, 213, 221, 232, 273, 318, 338, 353, 418, 456, 464, 602, 670, 687, 694, 759, 789, 842, 850, 886, 916, 954, 955, 975, 978, 988, 1056, 1090, 1114, 1115, 1144, 1160, 1206, 1226, 1305, 1329, 1332, 1391, 1454, 1458, 1468, 1470, 1473, 1510, 1658, 3045, 3048, 3127, 3145, 3149, 3156, 3158, 3159, 3164, 3210, 3233, 3246
Zero-point energy: 474.9 kJ/mol
Entropy at 298.15 K (vibrations below 60 cm^-1 counted as 60): 475.1 J/(mol K)
Rotational constants (GHz): 1.149, 0.603, 0.471